Conformers, calculated (gas phase, atoms numbered as in the SMILES, hydrogens last, ±0.4 kJ/mol)

**FCC=C=CCc1ccccc1**

| conformer | shape | ΔE (kJ/mol) |
| --- | --- | --- |
| 1 | F1-C2-C3-C4 -118°; C4-C5-C6-C7 -113°; C5-C6-C7-C8 74° | 0.00 |
| 2 | F1-C2-C3-C4 120°; C4-C5-C6-C7 -119°; C5-C6-C7-C8 -115° | 0.56 |
| 3 | F1-C2-C3-C4 121°; C4-C5-C6-C7 -120°; C5-C6-C7-C8 82° | 1.08 |
| 4 | F1-C2-C3-C4 -120°; C4-C5-C6-C7 114°; C5-C6-C7-C8 95° | 1.10 |

**CC(C)(CC(=O)OC(=O)c1ccccc1)NC(=O)c1cnn[nH]1**

| conformer | shape | ΔE (kJ/mol) |
| --- | --- | --- |
| 1 | C1-C2-C4-C5 -59°; C2-C4-C5-O6 83°; C4-C5-O7-C8 -151°; C5-O7-C8-O9 32°; O7-C8-C10-C11 -167° | 0.00 |
| 2 | C1-C2-C4-C5 63°; C2-C4-C5-O6 -4°; C4-C5-O7-C8 152°; C5-O7-C8-O9 -33°; O7-C8-C10-C11 176° | 8.00 |
| 3 | C1-C2-C4-C5 175°; C2-C4-C5-O6 57°; C4-C5-O7-C8 -166°; C5-O7-C8-O9 49°; O7-C8-C10-C11 -176° | 9.41 |
| 4 | C1-C2-C4-C5 58°; C2-C4-C5-O6 75°; C4-C5-O7-C8 149°; C5-O7-C8-O9 -35°; O7-C8-C10-C11 -6°; hydrogen bond N23-H···O6 2.17 Å | 12.05 |
| 5 | C1-C2-C4-C5 56°; C2-C4-C5-O6 57°; C4-C5-O7-C8 -168°; C5-O7-C8-O9 49°; O7-C8-C10-C11 -177°; hydrogen bond N23-H···O6 2.12 Å | 16.88 |

**O=C(CC1CC1)OCC1CC1**

| conformer | shape | ΔE (kJ/mol) |
| --- | --- | --- |
| 1 | O1-C2-C3-C4 -2°; C2-C3-C4-C5 -156°; O1-C2-O7-C8 2°; C2-O7-C8-C9 95°; O7-C8-C9-C10 -155° | 0.00 |
| 2 | O1-C2-C3-C4 12°; C2-C3-C4-C5 154°; O1-C2-O7-C8 -1°; C2-O7-C8-C9 -79°; O7-C8-C9-C10 -77° | 0.09 |
| 3 | O1-C2-C3-C4 -126°; C2-C3-C4-C5 149°; O1-C2-O7-C8 2°; C2-O7-C8-C9 75°; O7-C8-C9-C10 144° | 0.54 |
| 4 | O1-C2-C3-C4 -9°; C2-C3-C4-C5 -158°; O1-C2-O7-C8 0°; C2-O7-C8-C9 -177°; O7-C8-C9-C10 82° | 1.07 |
| 5 | O1-C2-C3-C4 -7°; C2-C3-C4-C5 -157°; O1-C2-O7-C8 -2°; C2-O7-C8-C9 -178°; O7-C8-C9-C10 -152° | 1.14 |

**CC(=O)C/C(=C/c1ccc([N+](=O)[O-])cc1)C1CC1**

| conformer | shape | ΔE (kJ/mol) |
| --- | --- | --- |
| 1 | C1-C2-C4-C5 174°; C2-C4-C5-C6 114°; C5-C6-C7-C8 38°; C9-C10-N11-O12 179°; C4-C5-C16-C17 -66° | 0.00 |
| 2 | C1-C2-C4-C5 67°; C2-C4-C5-C6 -116°; C5-C6-C7-C8 147°; C9-C10-N11-O12 1°; C4-C5-C16-C17 65° | 2.86 |

**CN(C)[C@@H]1CC[C@H]2[C@@H](CCC[C@@H]2C(=O)c2cccnc2)C1**

| conformer | shape | ΔE (kJ/mol) |
| --- | --- | --- |
| 1 | C1-N2-C4-C5 -61°; C11-C12-C13-O14 -94°; C12-C13-C15-C16 5°; N2 on C4 axial; C12 on C7 equatorial; C9 on C8 equatorial; C6 on C7 equatorial; C21 on C8 equatorial; C13 on C12 equatorial | 0.00 |
| 2 | C1-N2-C4-C5 53°; C11-C12-C13-O14 -95°; C12-C13-C15-C16 -175°; N2 on C4 axial; C12 on C7 equatorial; C9 on C8 equatorial; C6 on C7 equatorial; C21 on C8 equatorial; C13 on C12 equatorial | 16.43 |
| 3 | C1-N2-C4-C5 -157°; C11-C12-C13-O14 -55°; C12-C13-C15-C16 -173°; N2 on C4 axial; C12 on C7 equatorial; C9 on C8 equatorial; C6 on C7 equatorial; C21 on C8 equatorial; C13 on C12 equatorial | 18.52 |
| 4 | C1-N2-C4-C5 -59°; C11-C12-C13-O14 -98°; C12-C13-C15-C16 177° | 19.23 |
| 5 | C1-N2-C4-C5 -59°; C11-C12-C13-O14 -97°; C12-C13-C15-C16 -177° | 19.76 |

**O=C(O/C=C\B(O)O)c1nc(CS)c[nH]1**

| conformer | shape | ΔE (kJ/mol) |
| --- | --- | --- |
| 1 | O1-C2-O3-C4 1°; C2-O3-C4-C5 -178°; C4-C5-B6-O7 -1°; C5-B6-O7-H18 -1°; C5-B6-O8-H19 -180° | 0.00 |
| 2 | O1-C2-O3-C4 0°; C2-O3-C4-C5 -180°; C4-C5-B6-O7 179°; C5-B6-O7-H18 0°; C5-B6-O8-H19 0° | 12.01 |
| 3 | O1-C2-O3-C4 -1°; C2-O3-C4-C5 -179°; C4-C5-B6-O7 180°; C5-B6-O7-H18 -180°; C5-B6-O8-H19 -180° | 36.13 |
| 4 | O1-C2-O3-C4 -3°; C2-O3-C4-C5 174°; C4-C5-B6-O7 171°; C5-B6-O7-H18 179°; C5-B6-O8-H19 179° | 41.25 |